# Conformers, computed (isolated molecules, atoms numbered as in the SMILES, hydrogens last, ±0.004 eV)

## NCC(=O)CC/C(=N/O)[C@@]1(C=O)Cc2nnsc2N[C@H]1O

conformer: shape, ΔE (eV)
1: H22-N1-C2-C3 53°; N1-C2-C3-O4 -6°; C2-C3-C5-C6 154°; C3-C5-C6-C7 129°; C5-C6-C7-N8 101°; hydrogen bond O21-H···O4 1.90 Å, 0.000
2: H22-N1-C2-C3 62°; N1-C2-C3-O4 5°; C2-C3-C5-C6 -173°; C3-C5-C6-C7 -178°; C5-C6-C7-N8 1°, 0.023
3: H22-N1-C2-C3 -50°; N1-C2-C3-O4 4°; C2-C3-C5-C6 114°; C3-C5-C6-C7 -71°; C5-C6-C7-N8 -40°; hydrogen bond O21-H···O12 1.97 Å, 0.112
4: H22-N1-C2-C3 176°; N1-C2-C3-O4 -93°; C2-C3-C5-C6 -46°; C3-C5-C6-C7 -67°; C5-C6-C7-N8 -10°, 0.133
5: H22-N1-C2-C3 -55°; N1-C2-C3-O4 1°; C2-C3-C5-C6 -180°; C3-C5-C6-C7 179°; C5-C6-C7-N8 75°; hydrogen bond O21-H···O12 1.95 Å, 0.200

## NCC(=O)CC/C(=N\O)[C@@]1(C=O)Cc2nnsc2N[C@@H]1O

1: H22-N1-C2-C3 -42°; N1-C2-C3-O4 33°; C2-C3-C5-C6 93°; C3-C5-C6-C7 -68°; C5-C6-C7-N8 78°; hydrogen bond O9-H···N1 2.05 Å, 0.000
2: H22-N1-C2-C3 66°; N1-C2-C3-O4 9°; C2-C3-C5-C6 91°; C3-C5-C6-C7 66°; C5-C6-C7-N8 69°; hydrogen bond O21-H···O12 2.28 Å, 0.106
3: H22-N1-C2-C3 -44°; N1-C2-C3-O4 9°; C2-C3-C5-C6 63°; C3-C5-C6-C7 133°; C5-C6-C7-N8 70°; hydrogen bond O21-H···O12 2.01 Å, 0.149
4: H22-N1-C2-C3 51°; N1-C2-C3-O4 -7°; C2-C3-C5-C6 174°; C3-C5-C6-C7 177°; C5-C6-C7-N8 -74°; hydrogen bond O21-H···O12 2.03 Å, 0.158
5: H22-N1-C2-C3 -148°; N1-C2-C3-O4 16°; C2-C3-C5-C6 -172°; C3-C5-C6-C7 178°; C5-C6-C7-N8 -97°, 0.189

## NCC(=O)N[C@@H]1CC[C@H](CS[C@H]2CCCCCNC2)N1

1: H21-N1-C2-C3 -92°; N1-C2-C3-O4 172°; C2-C3-N5-C6 -171°; C3-N5-C6-C7 172°; C8-C9-C10-S11 -58°, 0.000
2: H21-N1-C2-C3 157°; N1-C2-C3-O4 163°; C2-C3-N5-C6 179°; C3-N5-C6-C7 55°; C8-C9-C10-S11 -68°; hydrogen bond N5-H···N1 2.17 Å, 0.045
3: H21-N1-C2-C3 -35°; N1-C2-C3-O4 32°; C2-C3-N5-C6 -177°; C3-N5-C6-C7 -85°; C8-C9-C10-S11 -53°, 0.065
4: H21-N1-C2-C3 -62°; N1-C2-C3-O4 -173°; C2-C3-N5-C6 -172°; C3-N5-C6-C7 -171°; C8-C9-C10-S11 68°, 0.082
5: H21-N1-C2-C3 155°; N1-C2-C3-O4 165°; C2-C3-N5-C6 180°; C3-N5-C6-C7 59°; C8-C9-C10-S11 -179°; hydrogen bond N5-H···N1 2.17 Å, 0.113

## NCC(=O)NCC(=O)c1ccccc1

1: H15-N1-C2-C3 -157°; N1-C2-C3-O4 -168°; C2-C3-N5-C6 178°; C3-N5-C6-C7 180°; N5-C6-C7-O8 0°, 0.000
2: H15-N1-C2-C3 163°; N1-C2-C3-O4 159°; C2-C3-N5-C6 166°; C3-N5-C6-C7 -87°; N5-C6-C7-O8 -3°; hydrogen bond N5-H···N1 2.15 Å, 0.038
3: H15-N1-C2-C3 56°; N1-C2-C3-O4 0°; C2-C3-N5-C6 180°; C3-N5-C6-C7 180°; N5-C6-C7-O8 0°, 0.045

## NCC(=O)Nc1ccncn1

1: H12-N1-C2-C3 -88°; N1-C2-C3-O4 167°; C2-C3-N5-C6 -178°; C3-N5-C6-C7 -1°; hydrogen bond N5-H···N1 2.13 Å, 0.000
2: H12-N1-C2-C3 58°; N1-C2-C3-O4 0°; C2-C3-N5-C6 180°; C3-N5-C6-C7 0°, 0.089
3: H12-N1-C2-C3 64°; N1-C2-C3-O4 180°; C2-C3-N5-C6 179°; C3-N5-C6-C7 1°, 0.138

## NCC(=O)c1c(N)cc(O)c(C(=O)[C@@H]2CS[C@@H](N)C2)c1NO

1: H23-N1-C2-C3 56°; N1-C2-C3-O4 -64°; C2-C3-C5-C6 133°; C5-C6-N7-H27 22°; C8-C9-O10-H30 4°; hydrogen bond N7-H···O4 1.99 Å; hydrogen bond N21-H···O13 1.82 Å; hydrogen bond O22-H···N1 1.83 Å, 0.000
2: H23-N1-C2-C3 -55°; N1-C2-C3-O4 63°; C2-C3-C5-C6 -133°; C5-C6-N7-H27 -170°; C8-C9-O10-H30 1°; hydrogen bond N7-H···O4 1.99 Å; hydrogen bond N21-H···O13 1.85 Å; hydrogen bond O22-H···N1 1.84 Å, 0.004
3: H23-N1-C2-C3 171°; N1-C2-C3-O4 -60°; C2-C3-C5-C6 132°; C5-C6-N7-H27 168°; C8-C9-O10-H30 -3°; hydrogen bond N7-H···O4 2.01 Å; hydrogen bond N21-H···O13 1.92 Å; hydrogen bond O22-H···N1 1.86 Å, 0.210
4: H23-N1-C2-C3 -164°; N1-C2-C3-O4 32°; C2-C3-C5-C6 -25°; C5-C6-N7-H27 -166°; C8-C9-O10-H30 178°; hydrogen bond O10-H···O13 1.66 Å; hydrogen bond N21-H···O4 1.78 Å, 0.270
5: H23-N1-C2-C3 55°; N1-C2-C3-O4 -144°; C2-C3-C5-C6 43°; C5-C6-N7-H27 36°; C8-C9-O10-H30 173°; hydrogen bond O10-H···O13 1.71 Å; hydrogen bond N21-H···O4 1.90 Å, 0.285